**Heats of reaction (calculated, gas phase, 298.15 K, ±4 kJ/mol)**

| reaction | type | ΔH (kJ/mol) | Gibbs energy of reaction (kJ/mol) |
| --- | --- | --- | --- |
| O=C(O)CNC(=O)c1cccc(O)c1 → CNC(=O)c1cccc(O)c1 + O=C=O (carbon dioxide) | loss of carbon dioxide | -23 | -70 |
| O=C(O)CNC(=O)c1cccc(O)c1 + O[N+](=O)[O-] (nitric acid) → O=C(O)CNC(=O)c1cc(O)cc([N+](=O)[O-])c1 + O (water) | nitration of the aromatic ring with nitric acid | -122 | -116 |
| O=C(O)CNC(=O)c1cccc(O)c1 + ClCl (chlorine) → O=C(NC(Cl)C(=O)O)c1cccc(O)c1 + Cl (hydrogen chloride) | chlorination of a saturated carbon | -110 | -106 |
| O=C(O)CNC(=O)c1cccc(O)c1 + C (methane) → Cc1cccc(O)c1 + O=CNCC(=O)O | exchange of groups with methane | 38 | 25 |
| O=C(O)CNC(=O)c1cccc(O)c1 + O (water) → NCC(=O)O (glycine) + O=C(O)c1cccc(O)c1 | hydrolysis of the C(=O)-N bond | 22 | 14 |
| O=C(O)CNC(=O)c1cccc(O)c1 + CO (methanol) → COC(=O)CNC(=O)c1cccc(O)c1 + O (water) | esterification with methanol | -22 | -16 |
| O=C(O)CNC(=O)c1cccc(O)c1 + ClCl (chlorine) → O=C(O)CNC(=O)c1cc(O)ccc1Cl + Cl (hydrogen chloride) | chlorination of the aromatic ring | -110 | -106 |
| O=C(O)CNC(=O)c1cccc(O)c1 + ClCl (chlorine) → O=C(O)CNC(=O)c1cc(O)cc(Cl)c1 + Cl (hydrogen chloride) | chlorination of the aromatic ring | -117 | -115 |